Bond strengths, computed (gas phase, 298.15 K, ±2 kJ/mol):

**CS(=O)CC(CC=O)B(O)O**

bond,radicals formed,bond dissociation enthalpy (kJ/mol)
B-O,CS(=O)CC([B]O)CC=O + [OH],629.8
O-H,CS(=O)CC(CC=O)B([O])O + [H],486.2
C-B,CS(=O)C[CH]CC=O + O[B]O,427.7
C-H,[CH2]S(=O)CC(CC=O)B(O)O + [H],426.0
C-H,CS(=O)[CH]C(CC=O)B(O)O + [H],390.7
C-H,CS(=O)C[C](CC=O)B(O)O + [H],379.1
C-H,CS(=O)CC(C[C]=O)B(O)O + [H],374.8
C-H,CS(=O)CC([CH]C=O)B(O)O + [H],372.9
C-C,[CH2]S(C)=O + O=CC[CH]B(O)O,362.5
C-C,[CH2]C(CS(C)=O)B(O)O + [CH]=O,345.3
C-C,CS(=O)C[CH]B(O)O + [CH2]C=O,311.2
C-S,[CH3] + O=CCC(C[S]=O)B(O)O,237.7
C-S,C[S]=O + [CH2]C(CC=O)B(O)O,234.7

**CCCOC(=S)CC(F)(F)F**

bond,radicals formed,bond dissociation enthalpy (kJ/mol)
C-F,CCCOC(=S)C[C](F)F + [F],529.2
C-H,[CH2]CCOC(=S)CC(F)(F)F + [H],427.4
C-H,C[CH]COC(=S)CC(F)(F)F + [H],415.8
C-H,CC[CH]OC(=S)CC(F)(F)F + [H],410.4
C-O,CCC[O] + FC(F)(F)C[C]=S,399.7
C-H,CCCOC(=S)[CH]C(F)(F)F + [H],388.1
C-C,[CH3] + [CH2]COC(=S)CC(F)(F)F,382.4
C-C,[CH2]C + [CH2]OC(=S)CC(F)(F)F,377.0
C-C,CCCO[C]=S + [CH2]C(F)(F)F,371.7
C-C,[CH2]C(=S)OCCC + F[C](F)F,365.1
C-O,[CH2]CC + [O]C(=S)CC(F)(F)F,281.0

**O=C(CCC(=O)C1CO1)c1ccncc1**

bond,radicals formed,bond dissociation enthalpy (kJ/mol)
C-H,O=C(CCC(=O)C1CO1)c1[c]cncc1 + [H],470.6
C-H,O=C(CCC(=O)C1CO1)c1c[c]ncc1 + [H],450.3
C-H,O=C(CCC(=O)C1[CH]O1)c1ccncc1 + [H],440.0
C-H,O=C(CCC(=O)c1ccncc1)[C]1CO1 + [H],418.3
C-C,O=[C]CCC(=O)C1CO1 + [c]1ccncc1,408.3
C-H,O=C([CH]CC(=O)C1CO1)c1ccncc1 + [H],393.5
C-H,O=C(C[CH]C(=O)C1CO1)c1ccncc1 + [H],393.3
C-C,O=[C]CCC(=O)c1ccncc1 + [CH]1CO1,382.4
C-C,[CH2]CC(=O)c1ccncc1 + O=[C]C1CO1,371.3
C-C,O=[C]c1ccncc1 + [CH2]CC(=O)C1CO1,367.6
C-C,[CH2]C(=O)c1ccncc1 + [CH2]C(=O)C1CO1,337.1

**O=CCC(O)C(=O)O**

bond,radicals formed,bond dissociation enthalpy (kJ/mol)
O-H,[O]C(=O)C(O)CC=O + [H],466.4
C-O,O=[C]C(O)CC=O + [OH],461.0
O-H,[O]C(CC=O)C(=O)O + [H],458.3
C-H,O=C[CH]C(O)C(=O)O + [H],381.7
C-H,O=[C]CC(O)C(=O)O + [H],381.5
C-O,O=CC[CH]C(=O)O + [OH],377.6
C-C,O=CC[CH]O + O=[C]O,366.9
C-C,[CH]=O + [CH2]C(O)C(=O)O,355.3
C-H,O=CC[C](O)C(=O)O + [H],352.6
C-C,[CH2]C=O + O=C(O)[CH]O,287.7